Bond dissociation enthalpy by substituent, computed (gas phase, 298.15 K, machine-learned potential, ±0.02 eV)

substituent: molecule | product | bond dissociation enthalpy (eV)
- tert-butyl: CC(C)(C)CCc1cccc(F)c1 | CC(C)(C)C[CH]c1cccc(F)c1 + [H] | 3.766
- bromo: Fc1cccc(CCBr)c1 | Fc1cccc([CH]CBr)c1 + [H] | 3.770
- methylthio: CSCCc1cccc(F)c1 | CSC[CH]c1cccc(F)c1 + [H] | 3.780
- mercapto: Fc1cccc(CCS)c1 | Fc1cccc([CH]CS)c1 + [H] | 3.811
- formyl: O=CCCc1cccc(F)c1 | O=CC[CH]c1cccc(F)c1 + [H] | 3.815
- dimethylamino: CN(C)CCc1cccc(F)c1 | CN(C)C[CH]c1cccc(F)c1 + [H] | 3.817
- vinyl: C=CCCc1cccc(F)c1 | C=CC[CH]c1cccc(F)c1 + [H] | 3.836
- benzyl: Fc1cccc(CCCc2ccccc2)c1 | Fc1cccc([CH]CCc2ccccc2)c1 + [H] | 3.838
- carbamoyl: NC(=O)CCc1cccc(F)c1 | NC(=O)C[CH]c1cccc(F)c1 + [H] | 3.838
- aminomethyl: NCCCc1cccc(F)c1 | NCC[CH]c1cccc(F)c1 + [H] | 3.841
- cyclopropyl: Fc1cccc(CCC2CC2)c1 | Fc1cccc([CH]CC2CC2)c1 + [H] | 3.846
- hydroxymethyl: OCCCc1cccc(F)c1 | OCC[CH]c1cccc(F)c1 + [H] | 3.858
- methoxycarbonyl: COC(=O)CCc1cccc(F)c1 | COC(=O)C[CH]c1cccc(F)c1 + [H] | 3.871
- carboxy: O=C(O)CCc1cccc(F)c1 | O=C(O)C[CH]c1cccc(F)c1 + [H] | 3.876
- acetamido: CC(=O)NCCc1cccc(F)c1 | CC(=O)NC[CH]c1cccc(F)c1 + [H] | 3.877
- nitro: O=[N+]([O-])CCc1cccc(F)c1 | O=[N+]([O-])C[CH]c1cccc(F)c1 + [H] | 3.879
- cyano: N#CCCc1cccc(F)c1 | N#CC[CH]c1cccc(F)c1 + [H] | 3.883
- methoxy: COCCc1cccc(F)c1 | COC[CH]c1cccc(F)c1 + [H] | 3.887
- hydroxy: OCCc1cccc(F)c1 | OC[CH]c1cccc(F)c1 + [H] | 3.900
- amino: NCCc1cccc(F)c1 | NC[CH]c1cccc(F)c1 + [H] | 3.904

- amino: NCN(C=O)Cc1ccc(F)cc1 | NCN([C]=O)Cc1ccc(F)cc1 + [H] | 4.074
- oxiranyl: O=CN(Cc1ccc(F)cc1)CC1CO1 | O=[C]N(Cc1ccc(F)cc1)CC1CO1 + [H] | 4.083
- 2-thienyl: O=CN(Cc1ccc(F)cc1)Cc1cccs1 | O=[C]N(Cc1ccc(F)cc1)Cc1cccs1 + [H] | 4.089
- H: CN(C=O)Cc1ccc(F)cc1 | CN([C]=O)Cc1ccc(F)cc1 + [H] | 4.100
- chloromethyl: O=CN(CCCl)Cc1ccc(F)cc1 | O=[C]N(CCCl)Cc1ccc(F)cc1 + [H] | 4.112
- carboxy: O=CN(CC(=O)O)Cc1ccc(F)cc1 | O=[C]N(CC(=O)O)Cc1ccc(F)cc1 + [H] | 4.114

- 4-methylphenyl: Cc1ccc(NC(=O)NCN)cc1 | Cc1ccc(N[C]=O)cc1 + [NH]CN | 4.087
- H: NCNC(N)=O | [NH]CN + N[C]=O | 4.115
- trimethylsilyl: C[Si](C)(C)NC(=O)NCN | C[Si](C)(C)N[C]=O + [NH]CN | 4.125
- methoxymethyl: COCNC(=O)NCN | COCN[C]=O + [NH]CN | 4.150
- hydroxymethyl: NCNC(=O)NCO | [NH]CN + O=[C]NCO | 4.199
- cyanomethyl: N#CCNC(=O)NCN | N#CCN[C]=O + [NH]CN | 4.207
- difluoromethyl: NCNC(=O)NC(F)F | [NH]CN + O=[C]NC(F)F | 4.218
- dihydroxyboryl: NCNC(=O)NB(O)O | [NH]CN + O=[C]NB(O)O | 4.275
- nitro: NCNC(=O)N[N+](=O)[O-] | [NH]CN + O=[C]N[N+](=O)[O-] | 4.398